Calculated proton affinities (gas phase, 298.15 K, from a machine-learned potential, ±0.02 eV):

**CP(C)C1CCNC1N**

ion formed          atom  proton affinity (eV)
C[PH+](C)C1CCNC1N   P     10.278
CP(C)C1CC[NH2+]C1N  N     10.099
CP(C)C1CCNC1[NH3+]  N     9.970

**Nc1ccncc1Cl**

ion formed        atom  proton affinity (eV)
Nc1cc[nH+]cc1Cl   N     9.955
[NH3+]c1ccncc1Cl  N     8.562

**Nc1cncs1**

ion formed     atom  proton affinity (eV)
Nc1c[nH+]cs1   N     9.609
[NH3+]c1cncs1  N     8.648

**COc1ncc(N)cn1**

ion formed          atom  proton affinity (eV)
COc1ncc(N)c[nH+]1   N     9.723
COc1ncc([NH3+])cn1  N     8.784
C[OH+]c1ncc(N)cn1   O     8.345

**C#CCC=NCC(=C)C**

ion formed          atom  proton affinity (eV)
C#CCC=[NH+]CC(=C)C  N     9.844

**N#CCOC(=O)CCN**

ion formed          atom  proton affinity (eV)
N#CCOC(=O)CC[NH3+]  N     9.514
[NH+]#CCOC(=O)CCN   N     8.007

**C#CCNC(=O)NCO**

ion formed         atom  proton affinity (eV)
C#CCNC(=[OH+])NCO  O     9.355

**O=[N+]([O-])CC=NCCO**

ion formed                atom  proton affinity (eV)
O=[N+]([O-])CC=[NH+]CCO   N     9.422
O=[N+]([O-])CC=NCC[OH2+]  O     8.616